Computed proton affinities (gas phase, 298.15 K, ±0.5 kcal/mol):

CS(=O)(=O)CC(=O)OCC(N)=O:

ion formed: atom | proton affinity (kcal/mol)
- CS(=O)(=O)CC(=O)OCC(N)=[OH+]: O | 213.0
- CS(=O)(=O)CC(=[OH+])OCC(N)=O: O | 201.0
- CS(=O)(=[OH+])CC(=O)OCC(N)=O: O | 201.0

OC1CCC(Cl)CC1:

- [OH2+]C1CCC(Cl)CC1: O | 190.0

CC(C)(C)C1CCCC(C(=O)O)C1:

- CC(C)(C)C1CCCC(C(O)=[OH+])C1: O | 197.6

O=CCC(=O)OCc1ccc([N+](=O)[O-])cc1:

- O=CCC(=[OH+])OCc1ccc([N+](=O)[O-])cc1: O | 201.3

CNc1ncccc1F:

- CNc1[nH+]cccc1F: N | 225.6
- C[NH2+]c1ncccc1F: N | 211.9

C=CC(C)O:

- C=CC(C)[OH2+]: O | 190.8

C#Cc1cnncn1:

- C#Cc1cn[nH+]cn1: N | 209.9
- C#Cc1c[nH+]ncn1: N | 205.8
- C#Cc1cnnc[nH+]1: N | 200.0